# Reaction enthalpies from bond strengths, computed (isolated molecules, 298.15 K, bond dissociation enthalpies in kJ/mol, ±2 kJ/mol)

CCC1CCN(CO)C1 + S → OCS + CCC1CCNC1
Broken: C-N in CCC1CCN(CO)C1 330.6, S-H in S 380.5
Formed: C-S in OCS 304.6, N-H in CCC1CCNC1 382.3
ΔH = 711.1 - 686.9 = 24.2 kJ/mol

CON1CCN(C)CC1 + C → CCN1CCN(OC)CC1 + [H][H]
Broken: C-H in CON1CCN(C)CC1 389.2, C-H in C 438.0
Formed: C-C in CCN1CCN(OC)CC1 342.3, H-H in [H][H] 435.4
ΔH = 827.2 - 777.7 = 49.5 kJ/mol

NCC(=O)NC[SiH3] + C → CNC[SiH3] + NCC=O
Broken: N-C in NCC(=O)NC[SiH3] 394.2, C-H in C 438.0
Formed: N-C in CNC[SiH3] 327.5, C-H in NCC=O 371.8
ΔH = 832.2 - 699.3 = 132.9 kJ/mol